## Conformers (calculated, isolated molecules, atoms numbered as in the SMILES, hydrogens last, from a machine-learned potential, ±0.1 kcal/mol)

### C#C[C@H]1CCC=C1c1ccc(OC)cc1

{"conformer": "1", "shape": "C6-C7-C8-C9 -14°; C10-C11-O12-C13 180°", "relative_energy_kcal_per_mol": 0.00}
{"conformer": "2", "shape": "C6-C7-C8-C9 -151°; C10-C11-O12-C13 1°", "relative_energy_kcal_per_mol": 0.32}
{"conformer": "3", "shape": "C6-C7-C8-C9 27°; C10-C11-O12-C13 -2°", "relative_energy_kcal_per_mol": 0.47}

### C#C[C@H]1CCC=C1c1ccc([N+](=O)[O-])cc1

{"conformer": "1", "shape": "C6-C7-C8-C9 -17°; C10-C11-N12-O13 1°", "relative_energy_kcal_per_mol": 0.00}
{"conformer": "2", "shape": "C6-C7-C8-C9 -152°; C10-C11-N12-O13 -179°", "relative_energy_kcal_per_mol": 0.15}